Calculated proton affinities (isolated molecules, 298.15 K, ±2 kJ/mol):

**CC(=NO)C1CO1**

| ion formed | atom | proton affinity (kJ/mol) |
| --- | --- | --- |
| CC(=[NH+]O)C1CO1 | N | 878.3 |
| CC(=NO)C1C[OH+]1 | O | 822.2 |

**O=C(O)COC(=O)C[N+](=O)[O-]**

| ion formed | atom | proton affinity (kJ/mol) |
| --- | --- | --- |
| O=C(C[N+](=O)[O-])OCC(O)=[OH+] | O | 814.0 |
| O=C(O)COC(=[OH+])C[N+](=O)[O-] | O | 803.3 |
| O=C([OH2+])COC(=O)C[N+](=O)[O-] | O | 741.0 |

**NC1C=CCC=C1**

| ion formed | atom | proton affinity (kJ/mol) |
| --- | --- | --- |
| [NH3+]C1C=CCC=C1 | N | 932.8 |

**CC(C)CC=NC[N+](=O)[O-]**

| ion formed | atom | proton affinity (kJ/mol) |
| --- | --- | --- |
| CC(C)CC=[NH+]C[N+](=O)[O-] | N | 888.6 |

**CS(=O)(=O)C1CC1C=COC(F)(F)F**

| ion formed | atom | proton affinity (kJ/mol) |
| --- | --- | --- |
| CS(=O)(=[OH+])C1CC1C=COC(F)(F)F | O | 828.7 |

**COCC(O)CO[N+](=O)[O-]**

| ion formed | atom | proton affinity (kJ/mol) |
| --- | --- | --- |
| COCC([OH2+])CO[N+](=O)[O-] | O | 817.4 |
| C[OH+]CC(O)CO[N+](=O)[O-] | O | 816.8 |

**CCCC(O)CC#N**

| ion formed | atom | proton affinity (kJ/mol) |
| --- | --- | --- |
| CCCC(O)CC#[NH+] | N | 806.7 |
| CCCC([OH2+])CC#N | O | 770.4 |

**NCn1cccn1**

| ion formed | atom | proton affinity (kJ/mol) |
| --- | --- | --- |
| NCn1ccc[nH+]1 | N | 934.1 |
| [NH3+]Cn1cccn1 | N | 891.0 |

**NCc1nc2ccc(N)cc2[nH]1**

| ion formed | atom | proton affinity (kJ/mol) |
| --- | --- | --- |
| NCc1[nH]c2cc(N)ccc2[nH+]1 | N | 998.1 |
| Nc1ccc2nc(C[NH3+])[nH]c2c1 | N | 942.2 |
| NCc1nc2ccc([NH3+])cc2[nH]1 | N | 908.9 |

**Nc1nc(C(F)C(O)C=O)c(OC(F)(F)F)n1C(F)(F)F**

| ion formed | atom | proton affinity (kJ/mol) |
| --- | --- | --- |
| Nc1[nH+]c(C(F)C(O)C=O)c(OC(F)(F)F)n1C(F)(F)F | N | 914.3 |
| [NH3+]c1nc(C(F)C(O)C=O)c(OC(F)(F)F)n1C(F)(F)F | N | 793.7 |

**NC(=O)CC(CCO)=NO**

| ion formed | atom | proton affinity (kJ/mol) |
| --- | --- | --- |
| NC(=O)CC(CCO)=[NH+]O | N | 932.1 |
| NC(=[OH+])CC(CCO)=NO | O | 899.4 |